Calculated bond lengths and angles (isolated molecules, atoms numbered as in the SMILES, hydrogens last)

O=C(O)[C@@H]1CCC[C@@H]([N+](=O)[O-])C1

bond,length (Å)
O1=C2,1.204
C2-O3,1.349
C2-C4,1.511
C4-C5,1.535
C5-C6,1.524
C6-C7,1.525
C7-C8,1.522
C8-N9,1.503
N9=O10,1.223
N9-O11,1.221
C8-C12,1.522
C12-C4,1.527
O3-H13,0.966
C4-H14,1.092
C5-H15,1.088
C5-H16,1.092
C6-H17,1.094
C6-H18,1.090
C7-H19,1.092
C7-H20,1.090
C8-H21,1.086
C12-H22,1.089
C12-H23,1.090

angle,value (degrees)
O1-C2-O3,122.3
O1-C2-C4,126.1
O3-C2-C4,111.6
C2-C4-C5,110.9
C2-C4-C12,111.6
C5-C4-C12,111.2
C4-C5-C6,111.2
C5-C6-C7,110.8
C6-C7-C8,109.7
C7-C8-N9,108.2
C7-C8-C12,112.2
N9-C8-C12,109.2
C8-N9-O10,117.5
C8-N9-O11,117.5

O=C(O)[C@@H]1CCC[C@H]([N+](=O)[O-])C1

bond,length (Å)
O1=C2,1.202
C2-O3,1.350
C2-C4,1.507
C4-C5,1.534
C5-C6,1.524
C6-C7,1.525
C7-C8,1.520
C8-N9,1.502
N9=O10,1.222
N9-O11,1.221
C8-C12,1.520
C12-C4,1.524
O3-H13,0.965
C4-H14,1.095
C5-H15,1.094
C5-H16,1.089
C6-H17,1.090
C6-H18,1.093
C7-H19,1.091
C7-H20,1.090
C8-H21,1.088
C12-H22,1.090
C12-H23,1.090

angle,value (degrees)
O1-C2-O3,122.6
O1-C2-C4,125.8
O3-C2-C4,111.5
C2-C4-C5,110.3
C2-C4-C12,110.4
C5-C4-C12,111.1
C4-C5-C6,110.5
C5-C6-C7,111.3
C6-C7-C8,109.5
C7-C8-N9,109.3
C7-C8-C12,112.0
N9-C8-C12,109.0
C8-N9-O10,117.5
C8-N9-O11,117.3